Deprotonation enthalpies (calculated, gas phase, 298.15 K, from a machine-learned potential, ±2 kJ/mol)

**CC(=O)CCCCBr**

ion formed	atom	deprotonation enthalpy (kJ/mol)
CC(=O)[CH-]CCCBr	C	1497
[CH2-]C(=O)CCCCBr	C	1508

**COC1CCCCC1S**

ion formed	atom	deprotonation enthalpy (kJ/mol)
COC1CCCCC1[S-]	S	1467